Bond dissociation enthalpies (calculated, isolated molecules, 298.15 K, from a machine-learned potential, ±0.03 eV)

Cc1cccc(S(=O)(=O)NCC2CC2)c1

| bond | radicals formed | bond dissociation enthalpy (eV) |
| --- | --- | --- |
| C-C | methyl radical ([CH3]) + O=S(=O)(NCC1CC1)c1c[c]ccc1 | 4.508 |
| C-S | Cc1c[c]ccc1 + O=[S](=O)NCC1CC1 | 3.700 |
| N-S | Cc1cccc([S](=O)=O)c1 + [NH]CC1CC1 | 3.245 |
| C-N | Cc1cccc(S([NH])(=O)=O)c1 + [CH2]C1CC1 | 3.802 |
| C-C | [CH2]NS(=O)(=O)c1cccc(C)c1 + [CH]1CC1 | 4.122 |
| C-H | [CH2]c1cccc(S(=O)(=O)NCC2CC2)c1 + hydrogen atom ([H]) | 3.899 |
| C-H | Cc1[c]ccc(S(=O)(=O)NCC2CC2)c1 + hydrogen atom ([H]) | 4.893 |
| C-H | Cc1c[c]cc(S(=O)(=O)NCC2CC2)c1 + hydrogen atom ([H]) | 4.897 |
| C-H | Cc1cc[c]c(S(=O)(=O)NCC2CC2)c1 + hydrogen atom ([H]) | 4.965 |
| N-H | Cc1cccc(S(=O)(=O)[N]CC2CC2)c1 + hydrogen atom ([H]) | 4.402 |
| C-H | Cc1cccc(S(=O)(=O)N[CH]C2CC2)c1 + hydrogen atom ([H]) | 4.079 |
| C-H | Cc1cccc(S(=O)(=O)NC[C]2CC2)c1 + hydrogen atom ([H]) | 4.642 |
| C-H | Cc1cccc(S(=O)(=O)NCC2[CH]C2)c1 + hydrogen atom ([H]) | 4.731 |
| C-H | Cc1[c]c(S(=O)(=O)NCC2CC2)ccc1 + hydrogen atom ([H]) | 4.948 |

Cc1cccc(S(=O)(=O)NCCN)c1

| bond | radicals formed | bond dissociation enthalpy (eV) |
| --- | --- | --- |
| C-C | methyl radical ([CH3]) + NCCNS(=O)(=O)c1c[c]ccc1 | 4.504 |
| C-S | Cc1c[c]ccc1 + NCCN[S](=O)=O | 3.688 |
| N-S | Cc1cccc([S](=O)=O)c1 + [NH]CCN | 3.272 |
| C-N | Cc1cccc(S([NH])(=O)=O)c1 + [CH2]CN | 4.003 |
| C-C | [CH2]NS(=O)(=O)c1cccc(C)c1 + [CH2]N | 3.488 |
| C-N | [CH2]CNS(=O)(=O)c1cccc(C)c1 + amino radical ([NH2]) | 3.836 |
| C-H | [CH2]c1cccc(S(=O)(=O)NCCN)c1 + hydrogen atom ([H]) | 3.917 |
| C-H | Cc1[c]ccc(S(=O)(=O)NCCN)c1 + hydrogen atom ([H]) | 4.892 |
| C-H | Cc1c[c]cc(S(=O)(=O)NCCN)c1 + hydrogen atom ([H]) | 4.895 |
| C-H | Cc1cc[c]c(S(=O)(=O)NCCN)c1 + hydrogen atom ([H]) | 4.969 |
| N-H | Cc1cccc(S(=O)(=O)[N]CCN)c1 + hydrogen atom ([H]) | 4.490 |
| C-H | Cc1cccc(S(=O)(=O)N[CH]CN)c1 + hydrogen atom ([H]) | 4.083 |
| C-H | Cc1cccc(S(=O)(=O)NC[CH]N)c1 + hydrogen atom ([H]) | 4.014 |
| N-H | Cc1cccc(S(=O)(=O)NCC[NH])c1 + hydrogen atom ([H]) | 4.357 |
| C-H | Cc1[c]c(S(=O)(=O)NCCN)ccc1 + hydrogen atom ([H]) | 4.948 |

Cc1cccc(S(=O)(=O)NCCO)c1

| bond | radicals formed | bond dissociation enthalpy (eV) |
| --- | --- | --- |
| C-C | methyl radical ([CH3]) + O=S(=O)(NCCO)c1c[c]ccc1 | 4.525 |
| C-S | Cc1c[c]ccc1 + O=[S](=O)NCCO | 3.712 |
| N-S | Cc1cccc([S](=O)=O)c1 + [NH]CCO | 3.221 |
| C-N | Cc1cccc(S([NH])(=O)=O)c1 + [CH2]CO | 3.973 |
| C-C | [CH2]NS(=O)(=O)c1cccc(C)c1 + [CH2]O | 3.647 |
| C-O | [CH2]CNS(=O)(=O)c1cccc(C)c1 + hydroxyl radical ([OH]) | 4.181 |
| C-H | [CH2]c1cccc(S(=O)(=O)NCCO)c1 + hydrogen atom ([H]) | 3.913 |
| C-H | Cc1[c]ccc(S(=O)(=O)NCCO)c1 + hydrogen atom ([H]) | 4.897 |
| C-H | Cc1c[c]cc(S(=O)(=O)NCCO)c1 + hydrogen atom ([H]) | 4.902 |
| C-H | Cc1cc[c]c(S(=O)(=O)NCCO)c1 + hydrogen atom ([H]) | 4.980 |
| N-H | Cc1cccc(S(=O)(=O)[N]CCO)c1 + hydrogen atom ([H]) | 4.387 |
| C-H | Cc1cccc(S(=O)(=O)N[CH]CO)c1 + hydrogen atom ([H]) | 4.151 |
| C-H | Cc1cccc(S(=O)(=O)NC[CH]O)c1 + hydrogen atom ([H]) | 4.150 |
| O-H | Cc1cccc(S(=O)(=O)NCC[O])c1 + hydrogen atom ([H]) | 4.613 |
| C-H | Cc1[c]c(S(=O)(=O)NCCO)ccc1 + hydrogen atom ([H]) | 4.964 |